Bonds broken and formed, calculated (isolated molecules, 298.15 K, bond dissociation enthalpies in kcal/mol, machine-learned potential, ±0.5 kcal/mol):

N#CCC(=O)N=[N+]=[N-] + CCl (chloromethane) → CN=[N+]=[N-] (methyl azide) + N#CCC(=O)Cl; broken N-C in N#CCC(=O)N=[N+]=[N-] 78.1, C-Cl in CCl (chloromethane) 83.6; formed N-C in CN=[N+]=[N-] (methyl azide) 71.0, C-Cl in N#CCC(=O)Cl 83.1; ΔH 161.7 - 154.1 = 7.6 kcal/mol